**Geometry and vibrations of CO[C@H]1CC[C@]1(/C=N/O)NO, C6H12N2O3, computed (isolated molecules, Å, at the energy minimum)**

Frequencies (harmonic, cm-1): 57, 92, 112, 135, 144, 163, 184, 240, 268, 304, 332, 361, 391, 410, 433, 458, 593, 635, 641, 776, 800, 897, 934, 949, 952, 982, 1002, 1011, 1046, 1076, 1132, 1176, 1185, 1193, 1230, 1243, 1254, 1263, 1267, 1301, 1341, 1369, 1396, 1445, 1483, 1486, 1488, 1501, 1510, 1516, 1701, 3005, 3016, 3073, 3082, 3089, 3138, 3142, 3145, 3159, 3496, 3841, 3846
Zero-point energy: 5.201 eV
Entropy at 298.15 K (vibrations below 60 cm^-1 counted as 60): 448.1 J/(mol K)
Rotational constants (GHz): 1.196, 0.896, 0.756

23
C6H12N2O3
H -1.772 -0.865 1.720
H -0.753 3.686 -2.024
C -0.159 1.421 -0.213
H -1.751 -2.370 -1.124
C -0.564 0.027 0.133
H 1.431 -0.310 -1.850
C 0.653 -0.810 0.615
H 0.466 -1.152 2.825
H 1.970 -1.922 -1.334
H 0.929 0.486 2.322
C 2.121 -0.847 -1.196
H 0.431 -1.870 0.447
C 0.349 -0.395 2.055
H 0.626 1.899 0.366
N -1.341 -0.534 -0.957
O -0.252 3.343 -1.281
H -1.526 0.877 2.002
C -1.083 -0.033 1.606
O -2.011 -1.711 -0.478
O 1.932 -0.484 0.160
H 3.144 -0.591 -1.454
N -0.751 2.039 -1.154
H -2.089 0.114 -1.185